Computed enthalpies of isomers (isolated molecules, 298.15 K, machine-learned potential, ±0.01 eV):

C12H22N3O2PS

isomer,enthalpy above the lowest of these (eV)
CO[C@@H](C)[C@@H](SCP(C)C)[C@@H](N)Oc1cccnn1,0.079
CO[C@@H](C)[C@@H](SCP(C)C)[C@H](N)Oc1cccnn1,0.013
CO[C@@H](C)[C@H](SCP(C)C)[C@H](N)Oc1cccnn1,0.001
CO[C@@H](C)[C@H](SCP(C)C)[C@@H](N)Oc1cccnn1,0.000

C10H12O

isomer,enthalpy above the lowest of these (eV)
C[C@@H]1O[C@@H]1Cc1ccccc1,0.050
C[C@@H]1O[C@H]1Cc1ccccc1,0.000

C6H11NO3S

isomer,enthalpy above the lowest of these (eV)
C[C@@H](O[C@@H]1CCSO1)C(N)=O,0.045
C[C@@H](O[C@H]1CCSO1)C(N)=O,0.000

C14H25NS2

isomer,enthalpy above the lowest of these (eV)
CC(C)[C@@H]1CC[C@H]2S[C@@H]3CNCS[C@@H]3C[C@@H]2C1,0.234
CC(C)[C@@H]1CC[C@@H]2S[C@H]3CNCS[C@@H]3C[C@H]2C1,0.233
CC(C)[C@@H]1CC[C@@H]2S[C@@H]3CNCS[C@H]3C[C@@H]2C1,0.015
CC(C)[C@@H]1CC[C@@H]2S[C@@H]3CNCS[C@H]3C[C@H]2C1,0.000